## Calculated bond dissociation enthalpy by substituent (isolated molecules, 298.15 K, ±0.02 eV)

substituent,molecule,product,bond dissociation enthalpy (eV)
isopropenyl,C=C(C)C(CN)CC(=O)OC,C=C(C)[CH]CN + [CH2]C(=O)OC,3.176
bromo,COC(=O)CC(Br)CN,[CH2]C(=O)OC + NC[CH]Br,3.720
H,COC(=O)CCCN,[CH2]C(=O)OC + [CH2]CN,3.779
dihydroxyboryl,COC(=O)CC(CN)B(O)O,[CH2]C(=O)OC + NC[CH]B(O)O,3.454
formyl,COC(=O)CC(C=O)CN,[CH2]C(=O)OC + NC[CH]C=O,3.389